**Electron affinities of radicals (calculated, isolated molecules, 298.15 K, ±1.8 kJ/mol)**

radical,anion,electron affinity (kJ/mol)
O=C[CH]C=CCCl,O=C[CH-]C=CCCl,223
O=C[CH]C=CCl,O=C[CH-]C=CCl,209
O=C[CH]C=CF,O=C[CH-]C=CF,191
O=C[CH]C=COC(F)(F)F,O=C[CH-]C=COC(F)(F)F,213
O=C[CH]C=COc1ccccc1,O=C[CH-]C=COc1ccccc1,191
O=C[CH]C=C[SiH3],O=C[CH-]C=C[SiH3],228